Geometry and vibrations, computed (gas phase, Å, at the energy minimum)

CCc1cccc(OC)c1, C9H12O

Frequencies (harmonic, cm-1): 32, 79, 140, 204, 214, 258, 283, 313, 345, 458, 467, 523, 580, 632, 710, 734, 787, 794, 883, 891, 899, 981, 995, 1014, 1068, 1092, 1098, 1122, 1183, 1184, 1195, 1222, 1270, 1304, 1333, 1350, 1363, 1412, 1476, 1492, 1496, 1504, 1506, 1515, 1519, 1528, 1634, 1663, 3020, 3036, 3044, 3085, 3088, 3116, 3118, 3156, 3175, 3184, 3193, 3222
Zero-point energy: 118.9 kcal/mol
Entropy at 298.15 K (vibrations below 60 cm^-1 counted as 60): 405.2 J/(mol K)
Rotational constants (GHz): 2.779, 0.800, 0.660

22
CCc1cccc(OC)c1 C9H12O
H 2.62 0.43 -2.21
C 0.31 1.62 1.13
C -0.23 -0.81 -0.06
H -4.46 -0.54 0.87
H 0.52 2.57 1.61
C 1.34 0.90 0.55
C -1.00 1.15 1.13
H -1.79 1.73 1.59
H -3.70 1.03 0.54
C 1.07 -0.33 -0.05
C 2.17 -1.10 -0.74
H -3.42 0.22 2.10
H -0.47 -1.76 -0.52
H 2.35 1.29 0.57
H 1.46 -0.77 -2.76
H 1.93 -2.16 -0.73
H 3.10 -0.97 -0.18
C 2.37 -0.63 -2.18
C -1.27 -0.08 0.52
H 3.17 -1.19 -2.66
O -2.50 -0.65 0.45
C -3.57 0.07 1.03

CN(C)c1cccc(CC(=O)O)c1, C10H13NO2

Frequencies (harmonic, cm-1): 14, 37, 56, 88, 128, 174, 178, 234, 238, 289, 342, 412, 424, 453, 472, 511, 552, 580, 601, 643, 702, 712, 775, 800, 860, 877, 899, 922, 954, 981, 999, 1021, 1086, 1115, 1133, 1138, 1156, 1183, 1202, 1233, 1241, 1273, 1312, 1346, 1357, 1384, 1392, 1450, 1479, 1485, 1491, 1498, 1505, 1520, 1536, 1543, 1632, 1655, 1813, 2982, 2987, 3081, 3088, 3091, 3134, 3142, 3143, 3182, 3199, 3211, 3226, 3771
Zero-point energy: 136.3 kcal/mol
Entropy at 298.15 K (vibrations below 60 cm^-1 counted as 60): 471.3 J/(mol K)
Rotational constants (GHz): 1.377, 0.482, 0.385

26
CN(C)c1cccc(CC(=O)O)c1 C10H13NO2
H 0.84 3.17 2.00
H -1.33 -2.65 -1.49
C 0.96 -2.66 -0.01
C -1.32 3.05 0.69
H -0.93 3.96 1.14
C -0.56 0.83 0.10
C 0.28 -0.28 0.32
H -2.17 2.71 1.29
H 0.42 1.55 2.57
C -1.71 0.63 -0.68
N -0.26 2.07 0.63
C -1.12 -1.69 -1.04
H 2.95 -2.71 -2.50
H 0.51 -3.60 -0.31
H 1.69 1.77 1.36
H 1.17 -0.18 0.92
H -2.87 -0.74 -1.84
O 2.12 -2.93 -2.05
H -2.41 1.43 -0.85
H -1.68 3.30 -0.30
H 1.24 -2.71 1.04
C 0.00 -1.52 -0.25
C -1.98 -0.61 -1.24
O 3.21 -1.88 -0.40
C 0.72 2.13 1.70
C 2.23 -2.45 -0.80

CN(C)c1cccc(CN)c1, C9H14N2

Frequencies (harmonic, cm-1): 37, 56, 122, 143, 175, 180, 224, 280, 285, 325, 368, 416, 462, 488, 541, 554, 651, 707, 726, 792, 857, 868, 883, 892, 934, 982, 995, 1020, 1085, 1097, 1114, 1133, 1154, 1158, 1183, 1202, 1241, 1271, 1344, 1352, 1368, 1383, 1392, 1449, 1478, 1490, 1498, 1498, 1504, 1519, 1535, 1541, 1631, 1654, 1666, 2982, 2987, 3051, 3088, 3091, 3099, 3133, 3142, 3173, 3191, 3196, 3225, 3488, 3570
Zero-point energy: 137.7 kcal/mol
Entropy at 298.15 K (vibrations below 60 cm^-1 counted as 60): 437.3 J/(mol K)
Rotational constants (GHz): 1.970, 0.703, 0.545

25
CN(C)c1cccc(CN)c1 C9H14N2
N 0.55 2.10 -3.09
N -1.33 -1.13 1.07
H -2.79 0.19 0.34
H -0.73 -3.05 1.67
C 2.16 0.33 -0.77
H -0.58 -1.82 2.94
C 1.04 -1.34 0.58
H 3.11 -1.41 0.04
H 3.06 0.71 -1.24
C -0.17 -0.64 0.49
C -0.17 0.57 -0.23
H -0.34 1.63 -3.14
H 1.11 -2.26 1.14
C -2.42 -0.20 1.29
H 1.86 2.83 -1.65
H -3.24 -0.73 1.76
C 2.19 -0.85 -0.05
H 1.22 1.48 -3.51
H -2.17 -2.43 2.45
H -1.08 1.16 -0.30
C 0.97 1.05 -0.86
H 0.16 2.99 -1.25
C -1.18 -2.15 2.09
C 0.90 2.31 -1.68
H -2.14 0.65 1.92

CN(C)c1cccc(Cl)c1, C8H10ClN

Frequencies (harmonic, cm-1): 61, 121, 168, 172, 191, 230, 288, 333, 396, 423, 450, 502, 550, 596, 688, 693, 776, 827, 854, 874, 980, 984, 1008, 1087, 1106, 1130, 1137, 1157, 1192, 1208, 1267, 1330, 1343, 1382, 1449, 1470, 1486, 1497, 1502, 1520, 1531, 1542, 1613, 1650, 2987, 2993, 3087, 3088, 3137, 3146, 3190, 3224, 3229, 3236
Zero-point energy: 103.0 kcal/mol
Entropy at 298.15 K (vibrations below 60 cm^-1 counted as 60): 406.5 J/(mol K)
Rotational constants (GHz): 2.151, 0.716, 0.542

20
CN(C)c1cccc(Cl)c1 C8H10ClN
H 1.81 -2.03 -0.24
H -2.08 2.42 1.32
H -2.16 -1.59 -0.74
C -0.05 -0.05 0.14
H -2.17 0.37 0.02
Cl 2.71 2.19 1.97
C 1.16 0.45 0.64
C -1.28 -1.50 -1.37
H 1.67 -1.09 -1.73
N -0.10 -1.24 -0.56
H 2.09 -0.07 0.46
H 0.09 3.26 2.22
C 0.04 2.35 1.64
H -1.46 -0.72 -2.11
C 1.18 1.62 1.37
C -1.16 1.87 1.14
H -1.14 -2.45 -1.88
C 1.15 -1.78 -1.06
C -1.22 0.70 0.39
H 0.94 -2.70 -1.60

COC(=O)c1cccc(-c2ccc(N)cc2)c1, C14H13NO2

Frequencies (harmonic, cm-1): 36, 49, 60, 86, 113, 151, 164, 202, 211, 249, 280, 304, 332, 357, 382, 417, 432, 441, 498, 529, 566, 574, 624, 651, 675, 706, 736, 756, 772, 828, 830, 836, 847, 864, 938, 951, 960, 974, 1002, 1012, 1017, 1033, 1068, 1092, 1114, 1144, 1147, 1186, 1187, 1203, 1224, 1281, 1299, 1310, 1325, 1336, 1344, 1361, 1448, 1476, 1485, 1496, 1509, 1518, 1564, 1622, 1635, 1655, 1657, 1675, 1777, 3065, 3147, 3170, 3172, 3178, 3182, 3188, 3191, 3198, 3204, 3224, 3569, 3672
Zero-point energy: 151.2 kcal/mol
Entropy at 298.15 K (vibrations below 60 cm^-1 counted as 60): 512.9 J/(mol K)
Rotational constants (GHz): 1.249, 0.201, 0.177

30
COC(=O)c1cccc(-c2ccc(N)cc2)c1 C14H13NO2
C -0.95 -0.32 -3.23
C -0.25 -0.06 -0.88
C -0.36 0.51 -2.15
C -0.51 -1.35 3.28
C 0.30 0.66 0.18
C 0.65 2.53 -1.33
C 0.09 1.81 -2.38
C -0.60 -0.78 2.01
C 0.59 -1.09 4.09
H -1.57 0.21 -6.33
H 2.46 -0.04 4.23
C 0.75 1.96 -0.06
H -2.60 -0.73 -5.22
O -1.34 -1.45 -3.08
C 1.50 0.31 2.35
N 0.65 -1.61 5.39
H 1.16 2.54 0.75
C 0.40 0.06 1.53
H 0.13 -2.46 5.52
O -1.02 0.33 -4.40
H -1.31 -1.98 3.64
H 0.01 2.25 -3.36
C -1.58 -0.44 -5.46
H 0.99 3.54 -1.49
H -0.59 -1.07 -0.75
H 1.58 -1.70 5.76
C 1.59 -0.25 3.62
H -0.99 -1.33 -5.64
H -1.47 -0.98 1.41
H 2.30 0.94 2.00